# Bonds broken and formed (computed, gas phase, 298.15 K, bond dissociation enthalpies in kJ/mol, ±2 kJ/mol)

[O-][O+]=Cc1ccc(C(F)(F)F)cc1 + [H][H] -> [O-][O+]=Cc1ccccc1 + FC(F)F
Broken: C-C in [O-][O+]=Cc1ccc(C(F)(F)F)cc1 456.0, H-H in [H][H] 435.4
Formed: C-H in [O-][O+]=Cc1ccccc1 471.7, C-H in FC(F)F 446.1
ΔH = 891.4 - 917.8 = -26.4 kJ/mol